Geometry and vibrations, calculated (gas phase, Å, at the energy minimum)

O=Cc1ccc2c(c1Cl)CC[C@@H]([C@H](CCO)NO)O2, C13H16ClNO4

Vibrational wavenumbers, cm⁻¹: 26, 40, 70, 81, 88, 117, 122, 146, 161, 185, 190, 227, 237, 265, 287, 295, 328, 364, 407, 411, 426, 460, 469, 498, 518, 524, 570, 599, 621, 648, 667, 704, 739, 783, 831, 844, 848, 884, 897, 918, 925, 968, 982, 986, 1019, 1020, 1039, 1070, 1094, 1098, 1124, 1142, 1158, 1160, 1202, 1216, 1243, 1249, 1261, 1272, 1283, 1300, 1331, 1337, 1362, 1365, 1375, 1394, 1408, 1416, 1418, 1428, 1457, 1465, 1479, 1485, 1492, 1513, 1514, 1532, 1616, 1642, 1738, 3007, 3008, 3025, 3035, 3037, 3048, 3048, 3094, 3098, 3104, 3116, 3201, 3215, 3515, 3698, 3763
Zero-point energy: 7.692 eV
Entropy at 298.15 K (vibrations below 60 cm^-1 counted as 60): 569.0 J/(mol K)
Rotational constants (GHz): 0.877, 0.149, 0.132

35
O=Cc1ccc2c(c1Cl)CC[C@@H]([C@H](CCO)NO)O2
O -5.819 -0.938 -2.937
C -4.923 -1.623 -2.493
C -3.674 -1.053 -1.945
C -3.520 0.337 -1.937
C -2.385 0.922 -1.424
C -1.367 0.115 -0.908
C -1.460 -1.279 -0.919
C -2.636 -1.831 -1.433
Cl -2.776 -3.563 -1.419
C -0.324 -2.124 -0.412
C 0.945 -1.296 -0.259
C 0.614 0.018 0.414
C 1.804 0.944 0.637
C 2.860 0.332 1.551
C 4.031 1.264 1.838
O 3.671 2.407 2.598
N 1.389 2.253 1.159
O 0.719 2.047 2.414
O -0.283 0.769 -0.420
H -5.008 -2.718 -2.480
H -4.328 0.934 -2.337
H -2.260 1.994 -1.398
H -0.598 -2.566 0.549
H -0.156 -2.957 -1.095
H 1.676 -1.849 0.327
H 1.386 -1.084 -1.236
H 0.113 -0.158 1.371
H 2.248 1.162 -0.340
H 3.258 -0.570 1.083
H 2.398 0.033 2.494
H 4.780 0.732 2.421
H 4.499 1.568 0.895
H 3.078 2.908 2.023
H 0.644 2.601 0.566
H 1.404 2.268 3.055

O=Cc1ccc2cncnc2c1C(=O)O, C10H6N2O3

Vibrational wavenumbers, cm⁻¹: 49, 80, 100, 121, 204, 228, 246, 342, 361, 379, 398, 407, 448, 511, 530, 565, 645, 663, 677, 764, 770, 777, 843, 847, 881, 888, 953, 958, 996, 1006, 1014, 1049, 1121, 1171, 1211, 1226, 1274, 1316, 1333, 1393, 1408, 1420, 1429, 1483, 1503, 1515, 1608, 1629, 1656, 1746, 1798, 3062, 3159, 3188, 3203, 3214, 3307
Zero-point energy: 4.034 eV
Entropy at 298.15 K (vibrations below 60 cm^-1 counted as 60): 441.1 J/(mol K)
Rotational constants (GHz): 1.042, 0.534, 0.355

21
O=Cc1ccc2cncnc2c1C(=O)O
O 3.710 1.377 -0.627
C 2.573 1.708 -0.385
C 1.468 0.687 -0.369
C 1.615 -0.369 -1.301
C 0.645 -1.322 -1.443
C -0.524 -1.240 -0.657
C -1.590 -2.163 -0.752
N -2.683 -2.078 -0.031
C -2.741 -1.033 0.829
N -1.821 -0.119 1.020
C -0.678 -0.199 0.281
C 0.353 0.772 0.449
C 0.308 1.838 1.516
O 1.294 2.478 1.787
O -0.844 2.036 2.140
H 2.292 2.754 -0.242
H 2.519 -0.393 -1.892
H 0.753 -2.130 -2.154
H -1.521 -2.989 -1.452
H -3.644 -0.950 1.416
H -1.482 1.335 1.867

O=Cc1ccc2n[nH]cc2c1, C8H6N2O

Vibrational wavenumbers, cm⁻¹: 94, 159, 185, 253, 325, 371, 436, 456, 593, 598, 622, 625, 691, 754, 774, 794, 825, 841, 917, 948, 978, 979, 1021, 1074, 1148, 1163, 1198, 1258, 1284, 1362, 1378, 1415, 1434, 1484, 1512, 1564, 1585, 1670, 1753, 2928, 3174, 3200, 3213, 3275, 3661
Zero-point energy: 3.470 eV
Entropy at 298.15 K (vibrations below 60 cm^-1 counted as 60): 371.7 J/(mol K)
Rotational constants (GHz): 3.007, 0.764, 0.609

17
O=Cc1ccc2n[nH]cc2c1
O -0.169 1.987 3.126
C 0.634 1.217 2.647
C 0.468 0.535 1.348
C 1.494 -0.353 0.904
C 1.407 -1.021 -0.285
C 0.252 -0.800 -1.074
N -0.041 -1.348 -2.264
N -1.233 -0.810 -2.564
C -1.727 0.044 -1.652
C -0.776 0.089 -0.634
C -0.660 0.764 0.597
H 1.569 0.978 3.185
H 2.360 -0.492 1.539
H 2.181 -1.694 -0.624
H -1.668 -1.075 -3.430
H -2.674 0.535 -1.785
H -1.417 1.444 0.965

O=Cc1ccc2ncccc2c1, C10H7NO

Vibrational wavenumbers, cm⁻¹: 78, 154, 179, 185, 293, 355, 397, 402, 484, 510, 534, 616, 636, 643, 773, 781, 787, 810, 863, 904, 906, 972, 973, 999, 1006, 1021, 1048, 1131, 1157, 1172, 1245, 1264, 1284, 1355, 1382, 1403, 1431, 1465, 1502, 1539, 1617, 1640, 1671, 1754, 2931, 3161, 3167, 3183, 3201, 3211, 3215
Zero-point energy: 3.930 eV
Entropy at 298.15 K (vibrations below 60 cm^-1 counted as 60): 387.0 J/(mol K)
Rotational constants (GHz): 2.875, 0.593, 0.492

19
O=Cc1ccc2ncccc2c1
O 1.005 -4.170 -0.115
C 0.193 -3.342 0.228
C 0.339 -1.891 0.003
C 1.483 -1.382 -0.663
C 1.616 -0.038 -0.868
C 0.614 0.862 -0.417
N 0.800 2.191 -0.646
C -0.134 3.014 -0.224
C -1.310 2.610 0.448
C -1.507 1.277 0.685
C -0.529 0.354 0.249
C -0.644 -1.042 0.447
H -0.735 -3.641 0.748
H 2.235 -2.083 -0.997
H 2.475 0.381 -1.372
H 0.035 4.066 -0.417
H -2.029 3.352 0.762
H -2.391 0.920 1.195
H -1.517 -1.438 0.954

O=Cc1cccc(C(=O)C(F)(F)F)c1OC(=O)c1cn[nH]n1, C12H6F3N3O4

Vibrational wavenumbers, cm⁻¹: 18, 29, 40, 47, 64, 75, 102, 116, 129, 167, 173, 203, 210, 246, 265, 290, 310, 331, 370, 403, 468, 482, 491, 534, 536, 542, 590, 595, 643, 660, 686, 719, 726, 761, 768, 776, 824, 833, 857, 878, 896, 961, 987, 1008, 1014, 1026, 1032, 1104, 1124, 1163, 1186, 1194, 1227, 1238, 1249, 1251, 1258, 1289, 1324, 1367, 1377, 1413, 1421, 1482, 1505, 1513, 1561, 1633, 1646, 1750, 1770, 1815, 3009, 3201, 3214, 3232, 3292, 3669
Zero-point energy: 4.858 eV
Entropy at 298.15 K (vibrations below 60 cm^-1 counted as 60): 590.2 J/(mol K)
Rotational constants (GHz): 0.336, 0.234, 0.151

28
O=Cc1cccc(C(=O)C(F)(F)F)c1OC(=O)c1cn[nH]n1
O 2.518 3.350 1.121
C 2.001 2.272 0.935
C 0.576 2.133 0.535
C -0.202 3.279 0.370
C -1.531 3.175 0.001
C -2.098 1.922 -0.196
C -1.342 0.755 -0.049
C -1.937 -0.586 -0.269
O -1.312 -1.600 -0.450
C -3.485 -0.700 -0.257
F -4.009 -0.090 0.809
F -3.856 -1.964 -0.234
F -4.006 -0.132 -1.352
C 0.007 0.885 0.316
O 0.779 -0.236 0.552
C 1.278 -0.845 -0.560
O 1.205 -0.382 -1.662
C 1.942 -2.110 -0.234
C 2.560 -2.995 -1.128
N 3.032 -4.026 -0.436
N 2.690 -3.729 0.812
N 2.039 -2.604 1.003
H 2.568 1.340 1.061
H 0.268 4.238 0.539
H -2.133 4.062 -0.132
H -3.137 1.856 -0.479
H 2.671 -2.926 -2.194
H 2.914 -4.341 1.576

O=Cc1cccc(/C=N/O)c1OCc1ccccc1, C15H13NO3

Vibrational wavenumbers, cm⁻¹: 18, 31, 47, 51, 87, 108, 127, 153, 156, 214, 236, 254, 310, 336, 340, 379, 396, 411, 415, 418, 496, 522, 546, 558, 589, 616, 628, 705, 711, 763, 785, 798, 816, 832, 838, 861, 936, 953, 957, 979, 989, 991, 998, 1002, 1008, 1009, 1019, 1023, 1050, 1095, 1110, 1176, 1183, 1199, 1215, 1245, 1262, 1277, 1289, 1295, 1321, 1340, 1366, 1390, 1417, 1440, 1481, 1491, 1503, 1510, 1534, 1628, 1635, 1639, 1654, 1675, 1742, 3021, 3042, 3126, 3147, 3171, 3173, 3191, 3192, 3201, 3204, 3212, 3212, 3839
Zero-point energy: 6.776 eV
Entropy at 298.15 K (vibrations below 60 cm^-1 counted as 60): 546.7 J/(mol K)
Rotational constants (GHz): 0.612, 0.275, 0.225

32
O=Cc1cccc(/C=N/O)c1OCc1ccccc1
O 0.758 1.351 -3.077
C 0.956 0.553 -2.186
C 1.214 0.963 -0.784
C 1.405 2.313 -0.491
C 1.663 2.720 0.809
C 1.746 1.777 1.826
C 1.555 0.419 1.561
C 1.661 -0.594 2.613
N 1.632 -0.245 3.842
O 1.773 -1.364 4.667
C 1.281 0.020 0.246
O 1.083 -1.311 -0.030
C -0.249 -1.780 0.285
C -1.273 -1.219 -0.654
C -1.498 -1.824 -1.891
C -2.384 -1.261 -2.800
C -3.054 -0.084 -2.478
C -2.842 0.521 -1.245
C -1.956 -0.046 -0.336
H 0.967 -0.526 -2.383
H 1.344 3.021 -1.306
H 1.815 3.766 1.032
H 1.971 2.076 2.840
H 1.769 -1.638 2.336
H 1.732 -0.982 5.546
H -0.181 -2.861 0.197
H -0.486 -1.518 1.318
H -0.968 -2.734 -2.142
H -2.549 -1.734 -3.757
H -3.738 0.359 -3.187
H -3.362 1.434 -0.993
H -1.784 0.428 0.622